# Electron affinities of radicals, computed (gas phase, 298.15 K, machine-learned potential, ±2 kJ/mol)

radical: anion, electron affinity (kJ/mol)
N#C[CH]OC(=O)NCN: N#C[CH-]OC(=O)NCN, 183.4
N#CCOC(=O)[N]CN: N#CCOC(=O)[N-]CN, 322.0
N#CCOC(=O)NC[NH]: N#CCOC(=O)NC[NH-], 168.1
[O]C1CCN(C=O)CC1: O=CN1CCC([O-])CC1, 238.0
O=C[C]1CCCN1: O=C[C-]1CCCN1, 86.1
O=CC1CCC[N]1: O=CC1CCC[N-]1, 127.6